Computed isomers (gas phase, 298.15 K, machine-learned potential, ±0.9 kJ/mol)

C8H8O3:

| isomer | relative enthalpy (kJ/mol) |
| --- | --- |
| C#CCC(=O)/C=C/CC(=O)O | 0.0 |
| C#CCC(=O)/C=C\CC(=O)O | 2.9 |

C6H6F4:

| isomer | relative enthalpy (kJ/mol) |
| --- | --- |
| FC(F)/C=C/C=C/C(F)F | 0.0 |
| FC(F)/C=C\C=C\C(F)F | 7.0 |
| FC(F)/C=C\C=C/C(F)F | 16.8 |

C9H18N2Si:

| isomer | relative enthalpy (kJ/mol) |
| --- | --- |
| CN(/C=C/[Si](C)(C)C)CCC#N | 0.0 |
| CN(/C=C\[Si](C)(C)C)CCC#N | 22.4 |